Calculated heats of reaction (isolated molecules, 298.15 K, from a machine-learned potential, ±0.5 kcal/mol)

{"reaction": "O=C(S)CBr + chlorine (ClCl) = O=C(S)C(Cl)Br + hydrogen chloride (Cl)", "type": "chlorination of a saturated carbon", "delta_h_kcal_per_mol": -23.5, "gibbs_energy_of_reaction_kcal_per_mol": -22.8}
{"reaction": "O=C(S)CBr + methane (C) = bromomethane (CBr) + CC(=O)S", "type": "exchange of groups with methane", "delta_h_kcal_per_mol": -0.6, "gibbs_energy_of_reaction_kcal_per_mol": -2.4}
{"reaction": "O=C(S)CC(F)F + methane (C) = CCC(=O)S + FCF", "type": "exchange of groups with methane", "delta_h_kcal_per_mol": 6.2, "gibbs_energy_of_reaction_kcal_per_mol": 4.3}
{"reaction": "O=C(S)CC(F)F + chlorine (ClCl) = O=C(S)CC(F)(F)Cl + hydrogen chloride (Cl)", "type": "chlorination of a saturated carbon", "delta_h_kcal_per_mol": -27.2, "gibbs_energy_of_reaction_kcal_per_mol": -26.2}
{"reaction": "O=C(S)CC1CO1 + methane (C) = CC(=O)S + methyloxirane (CC1CO1)", "type": "exchange of groups with methane", "delta_h_kcal_per_mol": 1.2, "gibbs_energy_of_reaction_kcal_per_mol": -1.7}
{"reaction": "O=C(S)CC1CO1 + chlorine (ClCl) = O=C(S)CC1(Cl)CO1 + hydrogen chloride (Cl)", "type": "chlorination of a saturated carbon", "delta_h_kcal_per_mol": -30.3, "gibbs_energy_of_reaction_kcal_per_mol": -29.7}
{"reaction": "O=C(S)COc1ccccc1 + chlorine (ClCl) = O=C(S)C(Cl)Oc1ccccc1 + hydrogen chloride (Cl)", "type": "chlorination of a saturated carbon", "delta_h_kcal_per_mol": -27.7, "gibbs_energy_of_reaction_kcal_per_mol": -27.2}
{"reaction": "O=C(S)COc1ccccc1 + nitric acid (O[N+](=O)[O-]) = O=C(S)COc1ccccc1[N+](=O)[O-] + water (O)", "type": "nitration of the aromatic ring with nitric acid", "delta_h_kcal_per_mol": -25.6, "gibbs_energy_of_reaction_kcal_per_mol": -23.9}